## Isomers, calculated (isolated molecules, 298.15 K)

### C9H16O4S2 (±1 kJ/mol)

isomer,enthalpy above the lowest of these (kJ/mol)
CS(=O)(=O)[C@]1(O)CCCC[C@H](SC=O)C1,0.0
CS(=O)(=O)[C@]1(O)CCCC[C@@H](SC=O)C1,10.3

### C13H18N4O5S (±1.4 kJ/mol)

isomer,enthalpy above the lowest of these (kJ/mol)
CO[C@]1(CO)CC[C@@]1(C#CN(C)CCO)OC(=O)c1nnns1,0.0
CO[C@]1(CO)CC[C@]1(C#CN(C)CCO)OC(=O)c1nnns1,1.4

### C15H17N (±3 kJ/mol)

isomer,enthalpy above the lowest of these (kJ/mol)
NC(Cc1ccccc1)Cc1ccccc1,0.0
Cc1ccc(CCCc2ccncc2)cc1,7.3
c1ccc(CCCCc2ccncc2)cc1,18.6
C=C[C@H](N/C=C\C#CC)c1ccc(C)cc1,265.2
C=C[C@H](C#CC)N/C=C/c1ccc(C)cc1,282.0
C#CC[C@H](C=C)N/C=C\Cc1ccccc1,309.0

### C12H20O2S (±1 kJ/mol)

isomer,enthalpy above the lowest of these (kJ/mol)
C=C[C@]1(S(C)(=O)=O)CCC[C@H]2CCC[C@@H]21,0.0
C=C[C@]1(S(C)(=O)=O)CCC[C@H]2CCC[C@H]21,3.3
C=C[C@]1(S(C)(=O)=O)CCC[C@@H]2CCC[C@@H]21,3.8
C=C[C@]1(S(C)(=O)=O)CCC[C@@H]2CCC[C@H]21,11.4

### C5H10ClN (±0.7 kJ/mol)

isomer,enthalpy above the lowest of these (kJ/mol)
NC[C@H]1C[C@@H]1CCl,0.0
NC[C@H]1C[C@H]1CCl,4.3

### C10H9NO3 (±3 kJ/mol)

isomer,enthalpy above the lowest of these (kJ/mol)
NC(=O)C(=O)CC(=O)c1ccccc1,0.0
Nc1ccc(C(=O)CC(=O)C=O)cc1,79.9

### C7H12FNO2 (±0.9 kJ/mol)

isomer,enthalpy above the lowest of these (kJ/mol)
F[C@H]1NCC[C@@H]2OCOC[C@@H]12,0.0
F[C@H]1NCC[C@@H]2OCOC[C@H]12,11.4
F[C@H]1NCC[C@H]2OCOC[C@@H]12,13.2
F[C@H]1NCC[C@H]2OCOC[C@H]12,17.6

### C11H21NO2 (±1 kJ/mol)

isomer,enthalpy above the lowest of these (kJ/mol)
N[C@H]1CCC[C@H]2C[C@@H](CCO)OC[C@@H]21,0.0
N[C@H]1CCC[C@H]2C[C@H](CCO)OC[C@H]21,17.8
N[C@H]1CCC[C@H]2C[C@H](CCO)OC[C@@H]21,23.5
N[C@H]1CCC[C@H]2C[C@@H](CCO)OC[C@H]21,30.9